Enthalpies of isomers, calculated (gas phase, 298.15 K):

**C12H17N3OS2 (±0.012 eV)**

isomer	enthalpy above the lowest of these (eV)
O=C(Nc1cnc[nH]1)[C@@]12CCCCC[C@H]1SSC2	0.000
O=C(Nc1cnc[nH]1)[C@@]12CCCCC[C@@H]1SSC2	0.001

**C6H9F3N2O2S (±0.01 eV)**

isomer	enthalpy above the lowest of these (eV)
NC(=O)[C@@H]1C[C@H](N)S[C@H]1OC(F)(F)F	0.000
NC(=O)[C@@H]1C[C@@H](N)S[C@H]1OC(F)(F)F	0.019
NC(=O)[C@@H]1C[C@H](N)S[C@@H]1OC(F)(F)F	0.062
NC(=O)[C@@H]1C[C@@H](N)S[C@@H]1OC(F)(F)F	0.090

**C9H14OS (±0.009 eV)**

isomer	enthalpy above the lowest of these (eV)
CS/C=C/C=C/C=C\CCO	0.000
CS/C=C/C=C/C=C/CCO	0.020
CS/C=C/C=C\C=C\CCO	0.090
CS/C=C/C=C\C=C/CCO	0.127

**C14H19NOS (±0.03 eV)**

isomer	enthalpy above the lowest of these (eV)
c1nc2c(cc1S[C@@H]1CCCO1)CCCCC2	0.000
C(/CCOc1ccccc1)=N\[C@@H]1CCCCS1	0.578
C(=C\[C@H]1CCCCCS1)/[C@@H]1Cc2occc2N1	1.772